## Calculated reaction enthalpies from bond strengths (isolated molecules, 298.15 K, bond dissociation enthalpies in kcal/mol, ±0.4 kcal/mol)

N#CC(O)S + Cl (hydrogen chloride) → N#CC(O)(S)Cl + [H][H] (hydrogen)
Broken: C-H in N#CC(O)S 84.9, Cl-H in Cl (hydrogen chloride) 103.0
Formed: C-Cl in N#CC(O)(S)Cl 65.2, H-H in [H][H] (hydrogen) 104.1
ΔH = 187.9 - 169.3 = 18.6 kcal/mol

Nc1ccc(C(O)S)cc1 + ClCl (chlorine) → Nc1ccc(C(O)S)c(Cl)c1 + Cl (hydrogen chloride)
Broken: C-H in Nc1ccc(C(O)S)cc1 112.5, Cl-Cl in ClCl (chlorine) 57.8
Formed: C-Cl in Nc1ccc(C(O)S)c(Cl)c1 96.7, H-Cl in Cl (hydrogen chloride) 103.0
ΔH = 170.3 - 199.7 = -29.4 kcal/mol

O=CC(O)S + CCl (chloromethane) → C (methane) + O=CC(O)(S)Cl
Broken: H-C in O=CC(O)S 77.4, C-Cl in CCl (chloromethane) 83.6
Formed: H-C in C (methane) 104.7, C-Cl in O=CC(O)(S)Cl 61.2
ΔH = 161.0 - 165.9 = -4.9 kcal/mol